Electron affinities of radicals (calculated, gas phase, 298.15 K, machine-learned potential, ±3 kJ/mol):

radical: anion; electron affinity (kJ/mol)
CC(C)[C](O)C(=O)OCCc1ccccc1: CC(C)[C-](O)C(=O)OCCc1ccccc1; 131
CC(C)C([O])C(=O)OCCc1ccccc1: CC(C)C([O-])C(=O)OCCc1ccccc1; 236